**Conformers, calculated (isolated molecules, atoms numbered as in the SMILES, hydrogens last, from a machine-learned potential, ±0.004 eV)**

CC#C/C=C/C=C\C=C/C

conformer  shape                                 ΔE (eV)
1          C4-C5-C6-C7 -180°; C6-C7-C8-C9 -180°  0.000
2          C4-C5-C6-C7 176°; C6-C7-C8-C9 -53°    0.096
3          C4-C5-C6-C7 37°; C6-C7-C8-C9 -171°    0.149
4          C4-C5-C6-C7 21°; C6-C7-C8-C9 51°      0.279

CC#C/C=C/C=C/C=C/C(C)(C)C

conformer  shape                                                    ΔE (eV)
1          C4-C5-C6-C7 180°; C6-C7-C8-C9 -180°; C8-C9-C10-C11 121°  0.000
2          C4-C5-C6-C7 -179°; C6-C7-C8-C9 30°; C8-C9-C10-C11 0°     0.138
3          C4-C5-C6-C7 28°; C6-C7-C8-C9 31°; C8-C9-C10-C11 121°     0.277

CC#C/C=C/C=C\C=C/C(C)(C)C

conformer  shape                                                    ΔE (eV)
1          C4-C5-C6-C7 -180°; C6-C7-C8-C9 -180°; C8-C9-C10-C11 62°  0.000
2          C4-C5-C6-C7 180°; C6-C7-C8-C9 -180°; C8-C9-C10-C11 -62°  0.000
3          C4-C5-C6-C7 180°; C6-C7-C8-C9 -180°; C8-C9-C10-C11 0°    0.023
4          C4-C5-C6-C7 175°; C6-C7-C8-C9 -69°; C8-C9-C10-C11 -8°    0.137